**Calculated tautomeric equilibria (gas phase, 298.15 K, machine-learned potential, ±0.6 kcal/mol)**

tautomer A              tautomer B              ΔH (A to B) (kcal/mol)  ΔG (A to B) (kcal/mol)
COCBC=[N+]([O-])O       COCBC[N+](=O)[O-]       -8.3                    -9.3
NCCC(O)=CC(O)OC(F)(F)F  NCCC(=O)CC(O)OC(F)(F)F  -7.7                    -8.1
NCC=C(O)CC(O)OC(F)(F)F  NCCC(=O)CC(O)OC(F)(F)F  -5.4                    -5.8